# Computed vibrations of CC(C)c1ccc(Cl)[nH]1, C7H10ClN (isolated molecules, harmonic)

Harmonic vibrations (cm^-1): 34, 106, 142, 213, 232, 257, 305, 339, 393, 448, 464, 496, 618, 652, 699, 779, 841, 895, 931, 959, 970, 990, 1050, 1079, 1139, 1149, 1198, 1254, 1285, 1343, 1347, 1404, 1420, 1436, 1464, 1492, 1498, 1505, 1512, 1524, 1624, 3029, 3030, 3052, 3098, 3106, 3122, 3124, 3247, 3273, 3676
Zero-point energy: 99.0 kcal/mol
Entropy at 298.15 K (vibrations below 60 cm^-1 counted as 60): 398.1 J/(mol K)
Rotational constants (GHz): 2.866, 0.749, 0.680